## Tautomers (calculated, isolated molecules, 298.15 K, ±0.013 to 0.03 eV)

tautomer A: tautomer B, ΔH (A to B) (eV), ΔG (A to B) (eV)
CC(O)=CC(=O)NCS(C)(=O)=O: CC(=O)CC(=O)NCS(C)(=O)=O, 0.083, 0.044
C=C(O)C=C(O)NCS(C)(=O)=O: CC(=O)CC(=O)NCS(C)(=O)=O, -1.238, -1.279
CC(=O)CC(O)=NCS(C)(=O)=O: CC(=O)CC(=O)NCS(C)(=O)=O, -0.487, -0.516
N#Cc1ccc(C(c2ccccc2)=[N+]([O-])O)cc1: N#Cc1ccc(C(c2ccccc2)[N+](=O)[O-])cc1, -0.282, -0.284
CC(=O)NC=O: CC(=O)N=CO, 0.430, 0.476
C=C(O)NC=O: CC(=O)N=CO, -0.362, -0.371
CC(O)=NC=O: CC(=O)N=CO, 0.004, 0.012
C=C(O)N=CO: CC(=O)N=CO, -0.842, -0.844